**Isomers of C15H19NO (computed, isolated molecules, 298.15 K, from a machine-learned potential, ±0.3 kcal/mol)**

isomer: enthalpy above the lowest of these (kcal/mol)
- CN(C)[C@@H]1[C@@H]2CCC[C@@]21C(=O)c1ccccc1: 0.0
- CN(C)[C@@H]1[C@H]2CCC[C@]21C(=O)c1ccccc1: 0.7